**Reaction enthalpies from bond strengths, calculated (isolated molecules, 298.15 K, bond dissociation enthalpies in kcal/mol, ±0.6 kcal/mol)**

CC(=O)C[SiH2]Cc1ccc(N)cc1 + Cl -> CC(=O)Cl + C[SiH2]Cc1ccc(N)cc1: ΔH 2.2 kcal/mol
  broken: C-C in CC(=O)C[SiH2]Cc1ccc(N)cc1 84.8, Cl-H in Cl 103.0
  formed: C-Cl in CC(=O)Cl 84.2, C-H in C[SiH2]Cc1ccc(N)cc1 101.4